## Geometry and vibrations (computed, gas phase, Å, at the energy minimum)

### C[Si](C)(C)CCOc1cc([C@@H](S[C@H]2CNCS2)S(N)(=O)=O)ccn1, C14H25N3O3S3Si

49
C14H25N3O3S3Si
H -3.8795 2.4992 -0.2557
C -0.2560 6.3619 -1.6835
S -2.0416 2.7607 -1.4522
H 2.3842 -6.0149 -1.0089
C 1.8634 -5.1902 2.1073
C -0.0274 1.5804 -0.0203
H -1.9196 5.7921 -0.6927
H -0.2952 7.8528 0.5920
H -1.6127 -6.3758 0.4942
O 0.9835 -1.6826 -1.1032
N -2.9932 2.0222 -0.3358
H 1.4407 -4.5387 2.8736
H -0.6890 3.5946 0.2680
Si 0.6674 -5.4188 0.6898
H 1.7113 -7.4566 -0.2568
C -0.6950 6.8423 0.5447
C 0.8175 5.4183 -1.0780
H 2.7999 -4.7421 1.7723
H -0.3029 -3.1698 0.7669
H -0.5136 -3.8835 -0.8301
O -1.8533 1.9072 -2.5784
H 0.2347 7.3116 -1.9072
H 1.8785 -3.4495 -1.3496
O -2.5800 4.0787 -1.6156
H 0.1509 0.5725 -1.9226
C 1.4617 -6.4660 -0.6401
S 0.7462 5.6716 0.7113
N -1.3096 6.5998 -0.7223
H 0.7918 -6.5985 -1.4912
C 0.2599 0.5149 -0.8500
C 0.5873 0.2085 1.8317
H -0.6662 5.9463 -2.5999
C 1.3821 -2.9394 -0.5266
N 0.8661 -0.8431 1.0438
S 0.7711 3.6643 -1.6014
H -1.3823 6.6759 1.3689
H 2.1032 -6.1465 2.5747
C 0.7062 -0.6772 -0.2581
C -0.8893 -6.2499 1.3010
H -0.0676 2.2385 2.0417
H 0.7307 0.0491 2.8924
H -0.6711 -7.2376 1.7098
H -3.0903 1.0313 -0.5055
H 2.1039 -2.7486 0.2656
H -1.3650 -5.6618 2.0873
H 1.8057 5.7027 -1.4385
C 0.1410 1.4255 1.3616
C 0.2028 -3.7393 -0.0163
C -0.4913 2.9074 -0.5581

Vibrational wavenumbers, cm⁻¹: 12, 15, 17, 30, 34, 46, 61, 68, 78, 90, 106, 125, 134, 146, 149, 161, 166, 179, 186, 191, 196, 223, 233, 243, 246, 258, 281, 297, 314, 320, 331, 357, 370, 410, 471, 497, 501, 508, 552, 586, 609, 616, 624, 626, 640, 658, 661, 676, 696, 700, 706, 722, 753, 758, 778, 783, 794, 811, 820, 847, 858, 862, 866, 884, 896, 918, 929, 948, 953, 965, 981, 990, 1005, 1050, 1072, 1074, 1088, 1136, 1145, 1167, 1177, 1180, 1182, 1195, 1206, 1222, 1238, 1281, 1284, 1289, 1290, 1297, 1298, 1326, 1335, 1338, 1355, 1363, 1402, 1407, 1455, 1458, 1459, 1460, 1464, 1472, 1473, 1478, 1485, 1498, 1502, 1511, 1520, 1588, 1608, 1654, 3026, 3026, 3026, 3028, 3040, 3051, 3071, 3074, 3079, 3081, 3107, 3109, 3109, 3110, 3111, 3111, 3128, 3138, 3147, 3176, 3205, 3220, 3531, 3534, 3649
Zero-point energy: 1028 kJ/mol
Entropy at 298.15 K (vibrations below 60 cm^-1 counted as 60): 768.1 J/(mol K)
Rotational constants (GHz): 0.453, 0.066, 0.064

### C[Si](C)(C)CCOc1nncnc1S(C)(=O)=O, C9H17N3O3SSi

34
C9H17N3O3SSi
H 1.6197 1.5036 0.0720
H 0.7384 -1.1355 -1.3626
C 2.5628 0.9864 0.2439
H -5.4783 -0.0755 -0.8539
H 1.4246 -1.9596 2.5547
N -3.6346 0.8782 -0.9850
H 3.8030 -2.7070 1.1601
O -0.2771 1.3273 -1.9429
H 1.3359 -2.7057 -0.7931
C 1.6125 -1.6675 -0.9864
C 1.1039 -1.0766 1.9942
C -0.3494 -1.2841 1.6408
H -0.5103 -2.2103 1.0895
H -3.0056 3.5132 -1.6267
C -2.2108 3.0504 -2.2016
H 3.1988 1.1505 -0.6276
O -0.7500 -0.1829 0.7838
H -2.6060 2.4533 -3.0161
H 3.0517 1.4464 1.1048
C -4.4532 -0.0886 -0.5173
C -2.0006 -0.1851 0.3584
N -2.8543 -1.1089 0.7562
H -1.5112 3.7983 -2.5697
H -1.0057 -1.2904 2.5093
C -2.4065 0.8270 -0.5473
H 4.6693 -1.4800 0.2372
Si 2.2947 -0.8324 0.5389
C 3.9183 -1.6317 1.0140
S -1.2311 2.0383 -1.1467
H 1.1981 -0.2286 2.6771
H 4.3113 -1.2095 1.9404
O -0.8025 2.8158 -0.0255
N -4.1174 -1.0582 0.3067
H 2.3617 -1.6705 -1.7799

Vibrational wavenumbers, cm⁻¹: 25, 41, 50, 61, 82, 91, 108, 147, 153, 165, 168, 173, 192, 198, 204, 213, 220, 236, 252, 266, 302, 316, 359, 431, 451, 487, 531, 541, 591, 614, 634, 671, 677, 684, 702, 710, 736, 769, 780, 805, 808, 863, 864, 876, 900, 940, 968, 976, 977, 983, 1066, 1082, 1152, 1180, 1216, 1227, 1237, 1249, 1287, 1290, 1298, 1322, 1356, 1381, 1386, 1413, 1451, 1451, 1457, 1457, 1460, 1462, 1468, 1473, 1474, 1478, 1519, 1546, 1598, 3024, 3025, 3028, 3029, 3059, 3069, 3077, 3103, 3104, 3106, 3108, 3113, 3121, 3133, 3174, 3197, 3226
Zero-point energy: 695 kJ/mol
Entropy at 298.15 K (vibrations below 60 cm^-1 counted as 60): 612.2 J/(mol K)
Rotational constants (GHz): 0.613, 0.274, 0.214

### C[Si](C)(C)CN(c1ccnnc1)[C@@H]1C[C@@H](CCO)[C@H](C(=O)O)N1, C15H26N4O3Si

49
C15H26N4O3Si
C 4.3427 -1.8542 -0.9002
H -2.8033 1.7770 -0.3636
N 4.9561 -0.8233 -1.4735
H -3.4923 4.1282 -0.5555
C -2.4655 4.3981 -0.8233
H 2.5726 1.3614 -1.3293
C 1.9167 -2.7972 2.6231
C 2.3114 -0.6583 -0.5241
H -0.5268 -1.4445 4.1353
H -1.8756 -3.6783 1.6341
C 0.2791 0.6518 -0.4266
H -1.6277 3.5738 0.9498
N 4.2639 0.3082 -1.5991
C -0.5197 -1.0760 3.1079
O -3.3436 1.9055 -3.1065
H 0.0732 -0.1607 3.0916
C 3.0414 -1.8399 -0.4178
H 0.9698 1.4931 -0.3530
C -0.8662 -3.9045 1.9811
N 1.0187 -0.5315 -0.0541
H -2.8136 3.7103 -2.6141
H 0.4327 0.6167 -2.4842
H -0.8875 2.5099 -2.4061
H -0.7763 -1.5909 -0.1305
C 3.0182 0.3929 -1.1557
H 1.8526 -3.0529 3.6826
N -0.2915 0.5493 -1.7785
H -1.5458 -0.8224 2.8412
C -2.4783 1.1512 -2.7334
O -2.3131 4.4420 -2.2277
C -1.7352 1.9745 -0.4690
H 2.6024 -1.9547 2.5261
O -2.5229 -0.1582 -2.9572
H 2.3559 -3.6522 2.1081
H -0.9483 -4.3255 2.9841
Si 0.2109 -2.3797 1.9895
C -1.2839 1.6192 -1.9202
H -0.4556 -4.6787 1.3310
H -0.6573 1.4396 1.3669
C -0.9401 0.9989 0.4134
H 2.6378 -2.7278 0.0385
H -1.7009 -0.5068 -2.5555
H -1.5313 0.1086 0.6138
H -0.4724 3.7284 -0.3700
C 0.2524 -1.7637 0.1922
C -1.5005 3.4435 -0.1285
H -2.2870 5.4086 -0.4573
H 4.9391 -2.7536 -0.8244
H 0.6145 -2.5551 -0.4714

Vibrational wavenumbers, cm⁻¹: 12, 20, 36, 38, 48, 52, 78, 97, 112, 137, 142, 153, 159, 174, 182, 184, 206, 212, 219, 231, 245, 253, 262, 279, 301, 331, 373, 389, 406, 422, 460, 505, 519, 548, 576, 606, 626, 657, 666, 670, 678, 684, 691, 704, 706, 710, 736, 760, 781, 807, 816, 839, 845, 860, 865, 867, 878, 888, 900, 916, 922, 954, 971, 978, 985, 1010, 1034, 1050, 1061, 1065, 1097, 1120, 1129, 1137, 1150, 1182, 1202, 1211, 1240, 1251, 1264, 1276, 1278, 1286, 1291, 1293, 1300, 1305, 1324, 1335, 1344, 1363, 1386, 1398, 1406, 1414, 1416, 1421, 1437, 1451, 1457, 1458, 1459, 1460, 1471, 1472, 1476, 1480, 1481, 1501, 1509, 1514, 1584, 1617, 1816, 3010, 3018, 3018, 3027, 3027, 3029, 3052, 3056, 3070, 3074, 3086, 3087, 3090, 3106, 3109, 3110, 3111, 3116, 3118, 3139, 3186, 3196, 3245, 3504, 3516, 3690
Zero-point energy: 1081 kJ/mol
Entropy at 298.15 K (vibrations below 60 cm^-1 counted as 60): 696.7 J/(mol K)
Rotational constants (GHz): 0.304, 0.148, 0.121

### C[Si](C)(C)CN(c1ccnnc1)[C@@H]1C[C@H](CCO)[C@@H](C(=O)O)N1, C15H26N4O3Si

49
C15H26N4O3Si
H 1.4367 -1.7235 -0.0150
N -0.1954 -0.0738 -1.2861
C -1.1588 -1.1013 -0.8875
H 2.7633 -0.7041 4.1170
H -2.2697 1.9207 0.0570
H 3.8935 -2.0429 3.9797
O 1.1628 2.8644 1.8315
H 2.0963 -2.2097 2.2887
O 2.7951 2.0105 3.0964
C 2.4813 -0.3457 1.2932
H -1.2341 -1.8446 -1.6868
H -3.9667 1.7542 -0.3731
N 0.2392 0.4727 0.9963
C 0.8652 1.1684 -3.1157
H -2.7273 1.6776 -1.6266
H -2.0204 -0.5679 -3.2334
H -3.1163 -1.9886 1.5645
N 0.8925 1.6318 -4.3546
H 2.6561 -0.7597 -0.8563
C 1.9048 -0.7393 -0.0691
H -0.3103 1.3196 1.0523
C 1.3339 0.4757 1.9548
H 1.7331 1.4409 -2.5336
H -5.1901 -1.0293 -1.0394
H -4.1030 -2.3757 -1.3618
C -1.0765 0.5708 -4.7762
H -0.7415 -1.6160 -0.0220
C -2.9621 1.3930 -0.6001
H 1.0185 0.0050 2.8897
H 3.6956 -2.0812 1.5589
C 2.9416 -1.5326 2.1271
H -4.1458 -0.9911 -2.4540
C -0.1728 0.3676 -2.5761
O 4.6323 -0.2676 3.3530
H 1.2758 1.2325 -0.6862
C -3.1489 -0.9065 1.4242
H 1.5745 3.6756 2.1585
H -1.8417 0.3534 -5.5095
H 4.2733 0.6253 3.3212
Si -2.8806 -0.4574 -0.3676
C 1.8540 1.8415 2.3598
H -2.3718 -0.4658 2.0495
C 0.8234 0.3033 -0.3319
C -1.1762 0.0509 -3.4937
H 3.3386 0.3121 1.1449
C -4.1956 -1.2892 -1.4057
H -4.1184 -0.5556 1.7806
N -0.0897 1.3485 -5.2131
C 3.5323 -1.1470 3.4762

Vibrational wavenumbers, cm⁻¹: 18, 30, 31, 35, 39, 42, 67, 75, 110, 130, 135, 146, 151, 154, 164, 169, 185, 191, 206, 214, 219, 236, 259, 283, 314, 328, 360, 380, 404, 416, 470, 492, 524, 532, 534, 573, 578, 603, 622, 641, 666, 675, 678, 689, 700, 704, 716, 727, 758, 774, 805, 814, 830, 844, 850, 867, 877, 886, 896, 898, 918, 929, 954, 981, 985, 1012, 1035, 1057, 1067, 1084, 1108, 1115, 1128, 1145, 1175, 1187, 1200, 1212, 1217, 1222, 1253, 1271, 1282, 1286, 1291, 1294, 1298, 1308, 1328, 1335, 1351, 1360, 1375, 1387, 1402, 1403, 1414, 1419, 1432, 1447, 1454, 1457, 1460, 1461, 1464, 1471, 1472, 1477, 1479, 1496, 1512, 1520, 1581, 1623, 1794, 3012, 3018, 3018, 3026, 3026, 3028, 3038, 3039, 3057, 3065, 3078, 3092, 3097, 3106, 3108, 3108, 3109, 3115, 3117, 3121, 3182, 3200, 3224, 3548, 3755, 3781
Zero-point energy: 1078 kJ/mol
Entropy at 298.15 K (vibrations below 60 cm^-1 counted as 60): 711.3 J/(mol K)
Rotational constants (GHz): 0.328, 0.145, 0.122

### C[Si](C)(C)CN[C@@]1(C#N)CCN(C#N)[C@@]2(C(F)F)S[C@H](O)C[C@@H]12, C14H22F2N4OSSi

45
C14H22F2N4OSSi
C -1.2076 1.5544 -1.4367
H 0.1791 3.1268 2.8297
C -1.9093 1.0484 -2.6799
N -1.3135 -0.2090 -5.7723
C -0.1961 -0.7440 -1.1194
H 0.6364 -0.8517 1.4194
C 0.0514 -0.0017 1.7819
H -0.8402 2.2207 3.9547
H -0.6178 1.7714 1.0150
C -0.7841 -1.1958 -2.4704
H 0.7049 2.8776 4.4855
F -2.3171 -2.6239 -3.5433
H -1.9979 1.8408 -3.4185
H 3.2744 0.2572 2.2358
C -2.2741 -0.0714 0.0372
H 2.0174 -3.5062 -1.4631
H 1.5601 -1.3167 4.3063
H -2.9008 -1.5573 -1.9768
C 1.8134 -1.6674 -2.0668
H -0.2299 -1.6119 -0.4621
N -3.3052 -0.4181 0.4329
C -1.2195 -0.1615 -4.6154
H 2.7161 1.8212 1.6392
H -0.8884 -0.4139 2.1769
C -0.9532 0.4189 -0.4442
N -0.1674 0.9315 0.6705
C -2.0216 -2.0917 -2.3337
C 1.1081 -0.3677 4.5985
H 3.3700 1.6795 3.2723
C 2.7613 1.1778 2.5189
C 1.2716 -0.4251 -1.3965
H 1.8226 -0.2172 -0.4829
H -1.8152 2.3241 -0.9583
S 0.5464 -2.1553 -3.2789
H -0.2455 1.9912 -1.6997
F -1.7732 -3.1096 -1.4813
H 0.1087 -0.5773 4.9817
Si 1.0482 0.8160 3.1599
H 1.3655 0.4275 -2.0676
H 2.7331 -1.4854 -2.6235
H 1.6999 0.0423 5.4180
O 2.0171 -2.6354 -1.0590
N -1.0994 -0.0161 -3.2877
C 0.1910 2.4041 3.6478
H -2.9195 0.6999 -2.4441

Vibrational wavenumbers, cm⁻¹: 20, 29, 40, 61, 73, 87, 89, 96, 111, 118, 128, 145, 149, 160, 167, 173, 184, 186, 199, 202, 222, 224, 242, 255, 273, 275, 309, 316, 366, 383, 389, 401, 413, 427, 470, 502, 533, 566, 569, 608, 609, 631, 634, 658, 678, 682, 692, 700, 710, 721, 731, 761, 782, 808, 831, 852, 868, 885, 898, 910, 928, 969, 988, 1014, 1044, 1051, 1069, 1105, 1108, 1139, 1145, 1159, 1172, 1185, 1189, 1207, 1222, 1235, 1260, 1278, 1289, 1291, 1297, 1303, 1318, 1326, 1336, 1361, 1380, 1388, 1395, 1397, 1411, 1422, 1458, 1461, 1461, 1468, 1471, 1476, 1478, 1487, 1490, 1514, 1517, 2266, 2280, 2965, 3024, 3024, 3026, 3029, 3051, 3058, 3068, 3082, 3102, 3103, 3109, 3109, 3112, 3113, 3114, 3114, 3118, 3127, 3143, 3507, 3833
Zero-point energy: 935 kJ/mol
Entropy at 298.15 K (vibrations below 60 cm^-1 counted as 60): 719.4 J/(mol K)
Rotational constants (GHz): 0.397, 0.142, 0.132

### C[Si](C)(C)CN[C@@]1(C#N)CCN(C#N)[C@]2(C(F)F)S[C@@H](O)C[C@@H]21, C14H22F2N4OSSi

45
C14H22F2N4OSSi
C 0.5383 2.1946 -0.6135
H 2.0980 4.0595 -1.6401
H 2.7148 0.1934 2.4671
F 2.8346 -0.2655 -2.3062
H -4.5015 -2.8562 -1.9433
C -4.1730 -0.1280 -0.0998
H 4.2890 0.9436 -1.6745
H 0.7348 -1.3551 2.4064
C 2.6172 0.9080 -0.2542
H 0.9790 3.7241 0.8940
H -3.9770 0.3698 0.8514
H -4.0312 0.5987 -0.9018
N 0.2247 1.9927 2.8875
F 2.7111 1.9029 -2.4192
H -2.9490 -2.3104 2.0355
C -3.2669 -2.7925 1.1107
H 0.5129 2.3567 -1.6878
C 1.2009 -1.0000 1.4890
C 4.5813 -0.2501 0.4271
H -1.0954 -0.5554 -1.3836
O 1.6156 4.3804 -0.8720
H -0.6517 -1.9341 -0.3892
C 3.2026 0.8751 -1.6760
C 2.6406 -0.6153 1.7340
C -1.2852 -1.0442 -0.4175
H -4.3046 -3.1064 1.2320
C -3.4773 -2.4809 -1.9412
C 1.4227 3.3024 -0.0027
H -2.6623 -3.6901 0.9721
C 0.3340 1.2050 2.0479
H -3.3716 -1.8004 -2.7872
H -1.5826 0.6162 0.7403
S 2.9973 2.5188 0.5195
H 3.2154 -1.4638 2.0960
Si -3.0817 -1.6269 -0.3303
N 3.2382 -0.2068 0.4558
H 1.1623 -1.7976 0.7474
C 0.4072 0.1979 0.9693
C 1.0775 0.8001 -0.2974
H -5.2252 -0.4166 -0.1012
H -2.8143 -3.3306 -2.1107
N -0.9883 -0.2019 0.7425
H 0.8336 0.1024 -1.0987
N 5.7395 -0.3212 0.3736
H -0.4844 2.3073 -0.2508

Vibrational wavenumbers, cm⁻¹: 17, 28, 42, 55, 71, 72, 85, 94, 107, 127, 137, 140, 145, 157, 160, 173, 188, 189, 195, 220, 225, 234, 265, 279, 288, 321, 328, 342, 347, 372, 399, 421, 436, 445, 496, 514, 540, 552, 559, 585, 616, 628, 636, 644, 674, 676, 679, 698, 704, 720, 733, 740, 775, 797, 831, 848, 867, 884, 889, 906, 933, 948, 992, 1010, 1033, 1067, 1078, 1105, 1112, 1126, 1135, 1148, 1163, 1176, 1198, 1203, 1241, 1246, 1260, 1277, 1286, 1290, 1292, 1298, 1316, 1320, 1334, 1351, 1371, 1381, 1384, 1418, 1426, 1442, 1458, 1461, 1462, 1467, 1471, 1477, 1481, 1486, 1497, 1511, 1523, 2275, 2288, 2960, 3024, 3028, 3029, 3031, 3060, 3064, 3071, 3089, 3106, 3108, 3110, 3111, 3112, 3118, 3121, 3122, 3124, 3129, 3134, 3537, 3803
Zero-point energy: 936 kJ/mol
Entropy at 298.15 K (vibrations below 60 cm^-1 counted as 60): 717.2 J/(mol K)
Rotational constants (GHz): 0.351, 0.141, 0.136